Computed conformers of CC#CCC(=O)SCc1cccs1 (gas phase, atoms numbered as in the SMILES, hydrogens last, machine-learned potential, ±0.1 kcal/mol)

| conformer | shape | energy above the lowest (kcal/mol) |
| --- | --- | --- |
| 1 | C3-C4-C5-O6 -180°; C4-C5-S7-C8 180°; C5-S7-C8-C9 -179°; S7-C8-C9-C10 -101° | 0.00 |
| 2 | C3-C4-C5-O6 -94°; C4-C5-S7-C8 -179°; C5-S7-C8-C9 -85°; S7-C8-C9-C10 93° | 0.42 |
| 3 | C3-C4-C5-O6 -96°; C4-C5-S7-C8 -180°; C5-S7-C8-C9 -87°; S7-C8-C9-C10 -101° | 0.52 |
| 4 | C3-C4-C5-O6 -93°; C4-C5-S7-C8 -177°; C5-S7-C8-C9 -176°; S7-C8-C9-C10 -102° | 1.42 |
| 5 | C3-C4-C5-O6 92°; C4-C5-S7-C8 177°; C5-S7-C8-C9 175°; S7-C8-C9-C10 103° | 1.43 |